Computed geometry (gas phase, Å, at the energy minimum)

23
C8H13NO
C -0.861 0.415 0.316
H 1.175 -1.393 0.523
H 0.724 0.231 -1.106
C -0.514 2.086 -2.626
H -0.081 -1.547 4.074
H -0.464 -1.049 -1.176
H 2.476 -1.508 2.653
C 1.403 -1.714 2.684
H 0.383 2.450 -2.146
C -0.351 0.033 -1.062
H 1.315 -2.798 2.582
C 0.768 -1.079 1.479
C -0.230 -0.190 1.510
H -1.009 0.819 -4.389
H 1.008 -0.342 4.142
H -2.130 0.674 -2.161
H 0.590 0.429 -3.616
H -0.657 0.138 2.450
C -0.390 0.871 -3.507
O -1.786 1.192 0.456
H -1.219 2.852 -2.910
N 0.904 -1.337 3.992
C -1.054 0.767 -2.165
SMILES: NC/C=C/C(=O)CC1CC1

23
C8H13NO
C -2.629 -1.330 1.080
C 1.103 2.606 -1.014
H 3.016 2.583 -2.152
H -3.401 -1.386 1.847
H 1.281 0.786 -2.235
C 1.461 0.208 -0.133
H 3.210 2.319 -0.362
H -2.324 -2.120 -0.753
H 2.210 -0.584 -0.248
C 0.115 -0.475 -0.005
H 0.801 -1.524 1.789
H -1.304 -2.195 2.632
H -2.941 -3.199 0.305
H 1.695 0.698 0.817
C -1.292 -1.623 1.710
H 0.580 3.127 -1.800
O -0.728 -0.398 -0.880
H 0.787 2.859 -0.012
C -0.091 -1.262 1.232
N -2.997 -2.238 -0.006
C 2.558 2.279 -1.223
H -2.636 -0.321 0.675
C 1.527 1.190 -1.264
SMILES: NC/C=C\C(=O)CC1CC1